Electron affinities of radicals, computed (gas phase, 298.15 K, ±0.5 kcal/mol)

{"radical": "CC[CH]C(=O)SC", "anion": "CC[CH-]C(=O)SC", "electron_affinity_kcal_per_mol": 44.3}
{"radical": "CC(C)[CH]C(=O)SCS", "anion": "CC(C)[CH-]C(=O)SCS", "electron_affinity_kcal_per_mol": 51.4}
{"radical": "CC(C)CC(=O)SC[S]", "anion": "CC(C)CC(=O)SC[S-]", "electron_affinity_kcal_per_mol": 58.3}